Bond lengths and angles (computed, isolated molecules, atoms numbered as in the SMILES, hydrogens last)

CSc1c(C(=O)CP(C)C)ccc2c1[C@@H](Br)[C@@H](NN)[C@H]1CCC[C@H]21

bond: length (Å)
- C1-S2: 1.809
- S2-C3: 1.777
- C3:C4: 1.403
- C4-C5: 1.503
- C5=O6: 1.214
- C5-C7: 1.500
- C7-P8: 1.865
- P8-C9: 1.837
- P8-C10: 1.833
- C4:C11: 1.391
- C11:C12: 1.390
- C12:C13: 1.388
- C13:C14: 1.406
- C14-C15: 1.495
- C15-Br16: 1.989
- C15-C17: 1.544
- C17-N18: 1.450
- N18-N19: 1.432
- C17-C20: 1.539
- C20-C21: 1.527
- C21-C22: 1.549
- C22-C23: 1.551
- C23-C24: 1.523
- C14:C3: 1.402
- C24-C20: 1.532
- C24-C13: 1.495

angle: value (degrees)
- C1-S2-C3: 99.9
- S2-C3-C4: 119.8
- S2-C3-C14: 120.8
- C4-C3-C14: 119.2
- C3-C4-C5: 121.4
- C3-C4-C11: 120.0
- C5-C4-C11: 118.6
- C4-C5-O6: 121.1
- C4-C5-C7: 116.9
- O6-C5-C7: 122.0
- C5-C7-P8: 110.0
- C7-P8-C9: 97.1
- C7-P8-C10: 98.7
- C9-P8-C10: 99.5

ClC1=CCC[C@@H]1Cc1ccccc1

bond: length (Å)
- Cl1-C2: 1.725
- C2=C3: 1.331
- C3-C4: 1.504
- C4-C5: 1.543
- C5-C6: 1.544
- C6-C7: 1.543
- C7-C8: 1.503
- C8:C9: 1.395
- C9:C10: 1.391
- C10:C11: 1.390
- C11:C12: 1.391
- C12:C13: 1.390
- C6-C2: 1.503
- C13:C8: 1.397

angle: value (degrees)
- Cl1-C2-C3: 125.4
- Cl1-C2-C6: 120.2
- C3-C2-C6: 114.3
- C2-C3-C4: 110.3
- C3-C4-C5: 103.2
- C4-C5-C6: 106.3
- C5-C6-C7: 114.5
- C5-C6-C2: 101.1
- C7-C6-C2: 112.4
- C6-C7-C8: 113.6
- C7-C8-C9: 120.9
- C7-C8-C13: 120.7
- C9-C8-C13: 118.4
- C8-C9-C10: 121.0